Conformers, computed (gas phase, atoms numbered as in the SMILES, hydrogens last, from a machine-learned potential, ±0.004 eV)

CCO[C@@]1(C)[C@@H](NN)SC[C@H](O)[C@H]1N(CC)C(C)=O:

conformer  shape                                                                                                                                                                                                                                                                      relative energy (eV)
1          C1-C2-O3-C4 -175°; C2-O3-C4-C5 -63°; C4-C6-N7-N8 -162°; C6-N7-N8-H30 -83°; C10-C11-O12-H35 -152°; O3 on C4 axial; C5 on C4 equatorial; N7 on C6 equatorial; O12 on C11 equatorial; N14 on C13 equatorial                                                                   0.000
2          C1-C2-O3-C4 -169°; C2-O3-C4-C5 -36°; C4-C6-N7-N8 84°; C6-N7-N8-H30 75°; C10-C11-O12-H35 -67°                                                                                                                                                                               0.111
3          C1-C2-O3-C4 -176°; C2-O3-C4-C5 -48°; C4-C6-N7-N8 -164°; C6-N7-N8-H30 -173°; C10-C11-O12-H35 -86°                                                                                                                                                                           0.125
4          C1-C2-O3-C4 -178°; C2-O3-C4-C5 -178°; C4-C6-N7-N8 -111°; C6-N7-N8-H30 96°; C10-C11-O12-H35 -84°; O3 on C4 axial; C5 on C4 equatorial; N7 on C6 equatorial; O12 on C11 equatorial; N14 on C13 equatorial; hydrogen bond N7-H···O3 2.22 Å; hydrogen bond O12-H···O19 2.05 Å  0.145
5          C1-C2-O3-C4 168°; C2-O3-C4-C5 44°; C4-C6-N7-N8 -165°; C6-N7-N8-H30 93°; C10-C11-O12-H35 -78°; hydrogen bond N7-H···O3 2.16 Å                                                                                                                                               0.187

CCO[C@@]1(C)[C@H](NN)SC[C@@H](O)[C@@H]1N(CC)C(C)=O:

conformer  shape                                                                                                                                                                                                                                     relative energy (eV)
1          C1-C2-O3-C4 -173°; C2-O3-C4-C5 -30°; C4-C6-N7-N8 166°; C6-N7-N8-H30 33°; C10-C11-O12-H35 -156°; O3 on C4 equatorial; C5 on C4 axial; N7 on C6 equatorial; O12 on C11 equatorial; N14 on C13 equatorial; hydrogen bond O12-H···O19 2.17 Å  0.000
2          C1-C2-O3-C4 -170°; C2-O3-C4-C5 -30°; C4-C6-N7-N8 160°; C6-N7-N8-H30 -160°; C10-C11-O12-H35 -153°; O3 on C4 equatorial; C5 on C4 axial; N7 on C6 equatorial; O12 on C11 equatorial; N14 on C13 equatorial                                  0.067
3          C1-C2-O3-C4 109°; C2-O3-C4-C5 -52°; C4-C6-N7-N8 89°; C6-N7-N8-H30 -148°; C10-C11-O12-H35 -158°; hydrogen bond O12-H···O19 2.06 Å                                                                                                          0.217
4          C1-C2-O3-C4 178°; C2-O3-C4-C5 -52°; C4-C6-N7-N8 -92°; C6-N7-N8-H30 82°; C10-C11-O12-H35 -174°                                                                                                                                             0.264
5          C1-C2-O3-C4 -153°; C2-O3-C4-C5 -175°; C4-C6-N7-N8 163°; C6-N7-N8-H30 -90°; C10-C11-O12-H35 76°                                                                                                                                            0.342

CCOc1ccccc1C(=O)Cc1cc(OC)ncc1S(C)(=O)=O:

conformer  shape                                                                                                relative energy (eV)
1          C1-C2-O3-C4 -178°; C2-O3-C4-C5 -3°; C8-C9-C10-O11 -13°; C9-C10-C12-C13 -170°; C10-C12-C13-C14 -113°  0.000
2          C1-C2-O3-C4 77°; C2-O3-C4-C5 5°; C8-C9-C10-O11 15°; C9-C10-C12-C13 58°; C10-C12-C13-C14 23°          0.041
3          C1-C2-O3-C4 178°; C2-O3-C4-C5 0°; C8-C9-C10-O11 -17°; C9-C10-C12-C13 92°; C10-C12-C13-C14 7°         0.046
4          C1-C2-O3-C4 -177°; C2-O3-C4-C5 3°; C8-C9-C10-O11 43°; C9-C10-C12-C13 45°; C10-C12-C13-C14 -115°      0.175
5          C1-C2-O3-C4 -66°; C2-O3-C4-C5 -27°; C8-C9-C10-O11 -20°; C9-C10-C12-C13 -151°; C10-C12-C13-C14 -90°   0.222

CC(=O)Nc1cccnc1-c1ccc(F)cc1:

conformer  shape                                                     relative energy (eV)
1          C1-C2-N4-C5 -178°; C2-N4-C5-C6 -11°; N9-C10-C11-C12 -49°  0.000
2          C1-C2-N4-C5 -10°; C2-N4-C5-C6 57°; N9-C10-C11-C12 38°     0.139
3          C1-C2-N4-C5 -2°; C2-N4-C5-C6 120°; N9-C10-C11-C12 -36°    0.149
4          C1-C2-N4-C5 -179°; C2-N4-C5-C6 -120°; N9-C10-C11-C12 45°  0.163
5          C1-C2-N4-C5 -4°; C2-N4-C5-C6 45°; N9-C10-C11-C12 126°     0.204

N#Cc1ccc([C@@H]2CC[C@H](Cl)C2)cc1:

conformer  shape              relative energy (eV)
1          C5-C6-C7-C8 -115°  0.000
2          C5-C6-C7-C8 52°    0.059
3          C5-C6-C7-C8 132°   0.087

C[Si](C)(C)COC(=O)n1nnnc1/C(N)=N\O:

conformer  shape                                                                                            relative energy (eV)
1          C1-Si2-C5-O6 -74°; Si2-C5-O6-C7 169°; C5-O6-C7-O8 5°; O6-C7-N9-N10 -144°; N12-C13-C14-N15 49°    0.000
2          C1-Si2-C5-O6 65°; Si2-C5-O6-C7 97°; C5-O6-C7-O8 7°; O6-C7-N9-N10 42°; N12-C13-C14-N15 46°        0.043
3          C1-Si2-C5-O6 -176°; Si2-C5-O6-C7 99°; C5-O6-C7-O8 -7°; O6-C7-N9-N10 142°; N12-C13-C14-N15 -47°   0.046
4          C1-Si2-C5-O6 179°; Si2-C5-O6-C7 -173°; C5-O6-C7-O8 -3°; O6-C7-N9-N10 -33°; N12-C13-C14-N15 -51°  0.047